## Bonds broken and formed, calculated (isolated molecules, 298.15 K, bond dissociation enthalpies in kcal/mol, ±0.6 kcal/mol)

C=CC1(C(=O)CS)CCCCC(N(C)C)C1 + C (methane) → CCS + C=CC1(C=O)CCCCC(N(C)C)C1: ΔH 8.4 kcal/mol
  broken: C-C in C=CC1(C(=O)CS)CCCCC(N(C)C)C1 76.4, C-H in C (methane) 104.7
  formed: C-C in CCS 83.7, C-H in C=CC1(C=O)CCCCC(N(C)C)C1 89.0

C=CC1(C(N)=O)CCC1 + OO (hydrogen peroxide) → C=CO (vinyl alcohol) + NC(=O)C1(O)CCC1: ΔH -57.8 kcal/mol
  broken: C-C in C=CC1(C(N)=O)CCC1 94.9, O-O in OO (hydrogen peroxide) 50.1
  formed: C-O in C=CO (vinyl alcohol) 109.7, C-O in NC(=O)C1(O)CCC1 93.1